Computed heats of reaction (isolated molecules, 298.15 K, ±2 kJ/mol)

reaction: type, reaction enthalpy (kJ/mol), ΔG (kJ/mol)
- C#CCSCCl + O (water) → C#CCSCO + Cl (hydrogen chloride): exchange of chlorine for hydroxyl, 15.3, 17.0
- C#CCSCCl + [H][H] (hydrogen) → C=CCSCCl: hydrogenation of the C#C bond to C=C, -179.3, -141.7
- C#CCSCCl + C (methane) → C#C (acetylene) + CCSCCl: exchange of groups with methane, 23.8, 23.2
- C#CCSCCl + OO (hydrogen peroxide) → C#CCS(=O)CCl + O (water): oxidation of the sulfur atom with hydrogen peroxide, -206.5, -200.4
- C#CCSCCl + C (methane) → C#CC (propyne) + CSCCl: exchange of groups with methane, 5.1, -1.0
- C#CCSCCl + ClCl (chlorine) → C#CCSC(Cl)Cl + Cl (hydrogen chloride): chlorination of a saturated carbon, -100.2, -97.6
- C#CCSCCl + ClCl (chlorine) → C#CC(Cl)SCCl + Cl (hydrogen chloride): chlorination of a saturated carbon, -101.8, -99.5